# Enthalpies of homolysis (calculated, isolated molecules, 298.15 K, ±2 kJ/mol)

## CC(=O)c1cccc2ccc(C(C)(C)C)cc12

| bond | radicals formed | enthalpy of homolysis (kJ/mol) |
| --- | --- | --- |
| C-C | [CH3] + CC(C)(C)c1ccc2cccc([C]=O)c2c1 | 343.1 |
| C-C | C[C]=O + CC(C)(C)c1ccc2ccc[c]c2c1 | 398.9 |
| C-C | CC(=O)c1cccc2cc[c]cc12 + C[C](C)C | 414.2 |
| C-C | C[C](C)c1ccc2cccc(C(C)=O)c2c1 + [CH3] | 313.8 |
| C-H | [CH2]C(=O)c1cccc2ccc(C(C)(C)C)cc12 + [H] | 403.4 |
| C-H | CC(=O)c1[c]ccc2ccc(C(C)(C)C)cc12 + [H] | 462.9 |
| C-H | CC(=O)c1c[c]cc2ccc(C(C)(C)C)cc12 + [H] | 472.9 |
| C-H | CC(=O)c1cc[c]c2ccc(C(C)(C)C)cc12 + [H] | 472.4 |
| C-H | CC(=O)c1cccc2[c]cc(C(C)(C)C)cc12 + [H] | 471.4 |
| C-H | CC(=O)c1cccc2c[c]c(C(C)(C)C)cc12 + [H] | 465.8 |
| C-H | [CH2]C(C)(C)c1ccc2cccc(C(C)=O)c2c1 + [H] | 429.3 |
| C-H | CC(=O)c1cccc2ccc(C(C)(C)C)[c]c12 + [H] | 459.5 |

## CC(=O)Nc1ccc(N(C)C)cc1

| bond | radicals formed | enthalpy of homolysis (kJ/mol) |
| --- | --- | --- |
| C-C | [CH3] + CN(C)c1ccc(N[C]=O)cc1 | 365.8 |
| C-N | C[C]=O + CN(C)c1ccc([NH])cc1 | 330.4 |
| C-N | CC([NH])=O + CN(C)c1cc[c]cc1 | 459.9 |
| C-N | CC(=O)Nc1cc[c]cc1 + C[N]C | 394.6 |
| C-N | C[N]c1ccc(NC(C)=O)cc1 + [CH3] | 282.3 |
| C-H | [CH2]C(=O)Nc1ccc(N(C)C)cc1 + [H] | 408.6 |
| N-H | CC(=O)[N]c1ccc(N(C)C)cc1 + [H] | 378.5 |
| C-H | CC(=O)Nc1[c]cc(N(C)C)cc1 + [H] | 470.6 |
| C-H | CC(=O)Nc1c[c]c(N(C)C)cc1 + [H] | 464.9 |
| C-H | [CH2]N(C)c1ccc(NC(C)=O)cc1 + [H] | 375.9 |

## CN=C(CC(F)(F)F)C(C)(C)C

| bond | radicals formed | enthalpy of homolysis (kJ/mol) |
| --- | --- | --- |
| C-N | [CH3] + CC(C)(C)C(=[N])CC(F)(F)F | 300.6 |
| C-C | CN=[C]C(C)(C)C + [CH2]C(F)(F)F | 354.1 |
| C-C | [CH2]C(=NC)C(C)(C)C + F[C](F)F | 367.8 |
| C-F | CN=C(C[C](F)F)C(C)(C)C + [F] | 529.8 |
| C-C | CN=[C]CC(F)(F)F + C[C](C)C | 340.2 |
| C-C | CN=C(CC(F)(F)F)[C](C)C + [CH3] | 310.7 |
| C-H | [CH2]N=C(CC(F)(F)F)C(C)(C)C + [H] | 365.4 |
| C-H | CN=C([CH]C(F)(F)F)C(C)(C)C + [H] | 407.2 |
| C-H | [CH2]C(C)(C)C(CC(F)(F)F)=NC + [H] | 426.4 |